## Acidities, computed (isolated molecules, 298.15 K, machine-learned potential, ±0.4 kcal/mol)

### C#CC(C)CS

ion formed: atom | deprotonation enthalpy (kcal/mol)
C#CC(C)C[S-]: S | 349.4
[C-]#CC(C)CS: C | 372.5

### C#CC(C)CS(C)(=O)=O

C#CC(C)CS([CH2-])(=O)=O: C | 363.0
C#CC(C)[CH-]S(C)(=O)=O: C | 363.2
[C-]#CC(C)CS(C)(=O)=O: C | 365.1

### C#CC(C)CSC

[C-]#CC(C)CSC: C | 375.6

### C#CC(C)C[N+](=O)[O-]

C#CC(C)[CH-][N+](=O)[O-]: C | 351.3
[C-]#CC(C)C[N+](=O)[O-]: C | 368.1